Isomers (computed, isolated molecules, 298.15 K)

C7H9NO4 (±0.9 kJ/mol)

isomer	ΔH relative to the lowest isomer listed (kJ/mol)
NC(=O)C/C=C\C(=O)CC(=O)O	3.3
NC(=O)C/C=C/C(=O)CC(=O)O	0.0

C2H8BNO3 (±1.4 kJ/mol)

isomer	ΔH relative to the lowest isomer listed (kJ/mol)
NCOCB(O)O	132.1
C[C@@](N)(O)B(O)O	84.3
N[C@@H](O)CB(O)O	63.9
NCCOB(O)O	0.0

C7H8N2O3S (±2 kJ/mol)

isomer	ΔH relative to the lowest isomer listed (kJ/mol)
N=C(C[N+](=O)[O-])OCc1cccs1	49.5
O=CN(Cc1cccs1)C[N+](=O)[O-]	0.0

C7H13NO4S2 (±1 kJ/mol)

isomer	ΔH relative to the lowest isomer listed (kJ/mol)
C=C[C@@H](N/C=C/S(C)(=O)=O)S(C)(=O)=O	14.1
C=C[C@@H](N/C=C\S(C)(=O)=O)S(C)(=O)=O	0.0